Vibrations of C1C[C@@H]2NC[C@@H]2O1, C5H9NO, calculated (isolated molecules, harmonic)

Harmonic vibrations (cm^-1): 118, 238, 381, 418, 620, 645, 705, 800, 858, 862, 912, 957, 975, 984, 1014, 1053, 1075, 1087, 1144, 1166, 1201, 1234, 1250, 1270, 1302, 1324, 1348, 1362, 1383, 1397, 1475, 1507, 1523, 3037, 3040, 3060, 3087, 3098, 3124, 3128, 3133, 3560
Zero-point energy: 370 kJ/mol
Entropy at 298.15 K (vibrations below 60 cm^-1 counted as 60): 318.1 J/(mol K)
Rotational constants (GHz): 4.540, 3.118, 2.384